Conformers of C=C/C=C(/Oc1ccccc1)C(N)=O (calculated, gas phase, atoms numbered as in the SMILES, hydrogens last, machine-learned potential, ±0.4 kJ/mol)

conformer: shape, energy above the lowest (kJ/mol)
1: C1-C2-C3-C4 -179°; C3-C4-O5-C6 -110°; C4-O5-C6-C7 12°; C3-C4-C12-N13 -159°; C4-C12-N13-H24 -2°, 0.0
2: C1-C2-C3-C4 -179°; C3-C4-O5-C6 -61°; C4-O5-C6-C7 -26°; C3-C4-C12-N13 177°; C4-C12-N13-H24 8°, 2.2
3: C1-C2-C3-C4 -177°; C3-C4-O5-C6 13°; C4-O5-C6-C7 73°; C3-C4-C12-N13 50°; C4-C12-N13-H24 175°, 20.2